# Conformers (calculated, gas phase, atoms numbered as in the SMILES, hydrogens last, ±0.1 kcal/mol)

## CCN(C)/C=C\OC

conformer,shape,ΔE (kcal/mol)
1,C1-C2-N3-C4 -72°; C2-N3-C5-C6 20°; C5-C6-O7-C8 155°,0.00
2,C1-C2-N3-C4 68°; C2-N3-C5-C6 156°; C5-C6-O7-C8 -152°,0.00
3,C1-C2-N3-C4 -68°; C2-N3-C5-C6 -152°; C5-C6-O7-C8 -153°,0.40
4,C1-C2-N3-C4 60°; C2-N3-C5-C6 20°; C5-C6-O7-C8 -153°,0.93
5,C1-C2-N3-C4 -130°; C2-N3-C5-C6 -17°; C5-C6-O7-C8 144°,1.27

## CC(C)(C)c1cccc(C(=O)C[N+](=O)[O-])c1

conformer,shape,ΔE (kcal/mol)
1,C1-C2-C5-C6 -180°; C8-C9-C10-O11 -13°; C9-C10-C12-N13 -55°; C10-C12-N13-O14 -47°,0.00
2,C1-C2-C5-C6 -61°; C8-C9-C10-O11 -180°; C9-C10-C12-N13 -179°; C10-C12-N13-O14 -90°,0.05
3,C1-C2-C5-C6 -58°; C8-C9-C10-O11 -166°; C9-C10-C12-N13 57°; C10-C12-N13-O14 44°,0.28
4,C1-C2-C5-C6 -62°; C8-C9-C10-O11 -2°; C9-C10-C12-N13 -180°; C10-C12-N13-O14 89°,0.30

## CN(C)[C@H]1CC[C@H](c2ccc(Cl)cc2)C1=O

conformer,shape,ΔE (kcal/mol)
1,C1-N2-C4-C5 -75°; C6-C7-C8-C9 -178°,0.00
2,C1-N2-C4-C5 50°; C6-C7-C8-C9 -4°,0.25
3,C1-N2-C4-C5 53°; C6-C7-C8-C9 -15°,0.82
4,C1-N2-C4-C5 -62°; C6-C7-C8-C9 -88°,1.28
5,C1-N2-C4-C5 -67°; C6-C7-C8-C9 179°,1.76

## CN(C)[C@H]1CC[C@@H](c2ccc(Cl)cc2)C1=O

conformer,shape,ΔE (kcal/mol)
1,C1-N2-C4-C5 179°; C6-C7-C8-C9 -122°,0.00
2,C1-N2-C4-C5 -76°; C6-C7-C8-C9 2°,0.74
3,C1-N2-C4-C5 173°; C6-C7-C8-C9 -86°,1.36
4,C1-N2-C4-C5 65°; C6-C7-C8-C9 -177°,1.96

## FC(F)(F)/C=C/OCBr

conformer,shape,ΔE (kcal/mol)
1,F1-C2-C5-C6 121°; C5-C6-O7-C8 5°; C6-O7-C8-Br9 -77°,0.00
2,F1-C2-C5-C6 -120°; C5-C6-O7-C8 -179°; C6-O7-C8-Br9 72°,0.83
3,F1-C2-C5-C6 -120°; C5-C6-O7-C8 0°; C6-O7-C8-Br9 180°,2.83
4,F1-C2-C5-C6 1°; C5-C6-O7-C8 -177°; C6-O7-C8-Br9 -179°,4.81

## FC(F)(F)/C=C\OCBr

conformer,shape,ΔE (kcal/mol)
1,F1-C2-C5-C6 -123°; C5-C6-O7-C8 180°; C6-O7-C8-Br9 -73°,0.00
2,F1-C2-C5-C6 78°; C5-C6-O7-C8 -36°; C6-O7-C8-Br9 -69°,3.51
3,F1-C2-C5-C6 117°; C5-C6-O7-C8 -176°; C6-O7-C8-Br9 -170°,4.28
4,F1-C2-C5-C6 62°; C5-C6-O7-C8 0°; C6-O7-C8-Br9 -178°,4.71